Bond dissociation enthalpy by substituent, calculated (isolated molecules, 298.15 K, machine-learned potential, ±2 kJ/mol)

substituent: molecule, product, bond dissociation enthalpy (kJ/mol)
- isopropyl: C=CCCOCC(C)C, C=CCC[O] + [CH2]C(C)C, 362.6
- methylthio: C=CCCOCSC, C=CCC[O] + [CH2]SC, 332.8
- dimethylamino: C=CCCOCN(C)C, C=CCC[O] + [CH2]N(C)C, 341.3
- cyanomethyl: C=CCCOCCC#N, C=CCC[O] + [CH2]CC#N, 363.4
- 2-thienyl: C=CCCOCc1cccs1, C=CCC[O] + [CH2]c1cccs1, 296.1
- H: C=CCCOC, C=CCC[O] + [CH3], 350.4

- dimethylamino: CC(=O)Nc1cccc(N(C)C)n1, CC(=O)Nc1[c]ccc(N(C)C)n1 + [H], 483.3
- cyano: CC(=O)Nc1cccc(C#N)n1, CC(=O)Nc1[c]ccc(C#N)n1 + [H], 478.9
- acetyl: CC(=O)Nc1cccc(C(C)=O)n1, CC(=O)Nc1[c]ccc(C(C)=O)n1 + [H], 478.5
- methylsulfonyl: CC(=O)Nc1cccc(S(C)(=O)=O)n1, CC(=O)Nc1[c]ccc(S(C)(=O)=O)n1 + [H], 479.0
- ethynyl: C#Cc1cccc(NC(C)=O)n1, C#Cc1cc[c]c(NC(C)=O)n1 + [H], 478.8
- acetamido: CC(=O)Nc1cccc(NC(C)=O)n1, CC(=O)Nc1[c]ccc(NC(C)=O)n1 + [H], 481.9
- methoxycarbonyl: COC(=O)c1cccc(NC(C)=O)n1, COC(=O)c1cc[c]c(NC(C)=O)n1 + [H], 478.4
- mercapto: CC(=O)Nc1cccc(S)n1, CC(=O)Nc1[c]ccc(S)n1 + [H], 481.1

- acetyl: CCc1cccc(NCC(C)=O)c1, CCc1cccc(N[CH]C(C)=O)c1 + [H], 315.6
- mercapto: CCc1cccc(NCS)c1, CCc1cccc(N[CH]S)c1 + [H], 372.9
- carboxy: CCc1cccc(NCC(=O)O)c1, CCc1cccc(N[CH]C(=O)O)c1 + [H], 326.6
- hydroxy: CCc1cccc(NCO)c1, CCc1cccc(N[CH]O)c1 + [H], 393.3
- methylsulfonyl: CCc1cccc(NCS(C)(=O)=O)c1, CCc1cccc(N[CH]S(C)(=O)=O)c1 + [H], 367.1
- hydroxymethyl: CCc1cccc(NCCO)c1, CCc1cccc(N[CH]CO)c1 + [H], 375.9
- formyl: CCc1cccc(NCC=O)c1, CCc1cccc(N[CH]C=O)c1 + [H], 308.5
- fluoro: CCc1cccc(NCF)c1, CCc1cccc(N[CH]F)c1 + [H], 412.4